Electron affinities of radicals (computed, isolated molecules, 298.15 K, ±2 kJ/mol):

radical	anion	electron affinity (kJ/mol)
[NH]CC1CCC(F)CC1	[NH-]CC1CCC(F)CC1	92
[O]C(=O)CC(=O)Cc1cccs1	O=C([O-])CC(=O)Cc1cccs1	385
O=C(O)[CH]C(=O)Cc1cccs1	O=C(O)[CH-]C(=O)Cc1cccs1	330
O=C(O)CC(=O)[CH]c1cccs1	O=C(O)CC(=O)[CH-]c1cccs1	273
[CH2]C(=O)CC(=O)c1cccc(S)c1	[CH2-]C(=O)CC(=O)c1cccc(S)c1	237
CC(=O)[CH]C(=O)c1cccc(S)c1	CC(=O)[CH-]C(=O)c1cccc(S)c1	299
CC(=O)CC(=O)c1cccc([S])c1	CC(=O)CC(=O)c1cccc([S-])c1	271
[C]#Cc1cc(CO)nc(C=O)n1	[C-]#Cc1cc(CO)nc(C=O)n1	400
C#Cc1cc(C[O])nc(C=O)n1	C#Cc1cc(C[O-])nc(C=O)n1	270
CCC(CO)OP([O])(=O)O	CCC(CO)OP(=O)([O-])O	455
CN(C)C(=O)C(=O)[CH]Cl	CN(C)C(=O)C(=O)[CH-]Cl	235